**Computed isomers of C6H8FN (isolated molecules, 298.15 K, ±0.016 eV)**

isomer: enthalpy above the lowest of these (eV)
FCC1C=CNC=C1: 0.000
CC#C[C@@H]1N[C@H]1CF: 1.870